Geometry (calculated, isolated molecules, Å, at the energy minimum):

25
C7H9N5O3S
H -1.3091 0.6954 2.5512
H -0.3160 1.6069 4.5778
O -2.2784 -1.2988 -1.2625
H -1.1783 0.0250 -3.3890
O -1.3673 -0.5762 0.5418
H -1.3785 -2.3842 -2.7754
O -0.0282 -1.1007 -1.2249
C 0.6706 1.3094 4.2478
C 2.7371 0.7585 1.1333
H -2.9467 0.1713 -3.3994
H -2.1300 -0.8371 -4.5979
N 3.6136 1.9733 -0.3820
C -1.1139 -1.0127 -0.7197
S 2.4273 -0.0049 2.6785
N 2.2678 0.3806 -0.0685
N 2.8137 1.1614 -1.0010
H 1.5182 1.5633 4.8655
H -3.1491 -2.2455 -2.8006
C -2.2190 -1.7064 -2.6523
C -0.3302 0.3173 2.2703
C -2.1113 -0.5067 -3.5605
N -0.1498 -0.3780 1.2166
H 1.5415 -0.2919 -0.3046
N 3.5898 1.7489 0.9527
C 0.8263 0.6318 3.1027

Structure: C=C(/C=N/OC(=O)OCC)Sc1nnn[nH]1

25
C7H9N5O3S
H 0.1471 -4.0812 0.6708
O 2.0016 0.5433 -0.7843
N -3.1144 2.7866 1.2115
H 2.5419 -3.3531 0.4891
O 2.1451 -1.5152 -0.2108
H -1.1639 -0.0469 -2.8806
N -1.4040 1.4858 1.4699
H 0.6643 0.2715 -2.7824
C -0.5565 1.4148 -1.4971
N -1.8016 1.8691 2.6971
H -0.3749 -2.4748 0.1647
N -2.8278 2.6308 2.5308
C -2.2169 2.0650 0.5738
C 1.5855 -0.3653 0.1064
H 1.6490 -2.3241 1.6274
H 0.2419 3.2516 -0.6038
C -0.3346 0.4825 -2.4337
H 0.5207 -3.5141 -0.9602
C 1.7254 -2.6458 0.5926
H -0.5865 0.8888 1.3464
O 0.8240 -0.1660 1.0217
S -2.2262 1.8900 -1.1611
N 1.6508 1.8941 -0.4264
C 0.4871 2.2218 -0.8416
C 0.4231 -3.2093 0.0798

Structure: C=C(/C=N\OC(=O)OCC)Sc1nnn[nH]1

24
C8H8N6OS
C 0.5884 -1.4116 0.3226
H -1.1495 1.0906 -0.5246
N 1.1510 3.5268 3.1301
H -2.0615 -0.7177 -3.3448
H 0.8186 -3.5147 0.4925
H 0.3495 1.5916 3.4062
C -0.0955 -1.4327 -0.9680
N -1.4094 -1.1211 -2.6992
N 0.5864 0.9923 0.5682
C 0.9092 -0.1670 1.0131
C -1.0988 -0.6261 -1.4900
N -1.8133 0.4348 -0.9272
C 1.0210 -2.5426 0.9169
S 1.5382 3.5321 0.6907
N -0.6697 -2.2029 -3.0396
C 0.1122 -2.3918 -1.9931
C 0.7673 2.2938 2.7035
C 0.9206 2.0923 1.3519
H 1.5871 -2.5023 1.8368
H -3.4230 1.1248 -1.6285
H 0.8306 -3.1948 -1.9997
N 1.5912 4.2951 2.1968
O -2.5217 1.1219 -1.9595
H 1.4709 -0.2708 1.9447

Structure: C=C(/C=N/c1cnns1)c1cn[nH]c1NO

18
C6H6N4O2
C -2.7181 0.0237 -0.7440
O -0.8087 1.8634 1.5999
N 1.9296 -0.9356 0.3065
H 3.9695 -0.3911 -0.0412
H -3.5241 0.7405 -0.8310
N -0.9069 -1.8567 0.5786
N 2.4213 0.9306 -0.6830
C 2.9184 -0.1778 -0.1183
O 0.0609 -2.8006 0.7758
C -1.6539 0.2974 0.0184
H -2.4479 2.2704 0.4990
C 0.8161 -0.2149 -0.0290
H 2.9093 1.7080 -1.0900
C -1.6263 1.5791 0.7568
H 0.9429 -2.3842 0.6931
C -0.5509 -0.6675 0.2225
N 1.0759 0.9296 -0.6430
H -2.8072 -0.9143 -1.2710

Structure: C=C(C=O)/C(=N/O)c1nc[nH]n1